**Calculated conformers (isolated molecules, atoms numbered as in the SMILES, hydrogens last, machine-learned potential, ±0.4 kJ/mol)**

O=C(O)c1nc2c(nc1NO)N[C@H](F)C[C@H]2[N+](=O)[O-]

conformer	shape	relative energy (kJ/mol)
1	O1-C2-O3-H20 180°; O1-C2-C4-N5 -178°; N8-C9-N10-O11 10°; C9-N10-O11-H22 -8°; C15-C16-N17-O18 -124°; hydrogen bond O3-H···N5 2.07 Å; hydrogen bond N10-H···O1 1.99 Å; hydrogen bond O11-H···N8 2.00 Å	0.0
2	O1-C2-O3-H20 -180°; O1-C2-C4-N5 -179°; N8-C9-N10-O11 6°; C9-N10-O11-H22 -4°; C15-C16-N17-O18 -118°; hydrogen bond O3-H···N5 2.06 Å; hydrogen bond N10-H···O1 1.99 Å; hydrogen bond O11-H···N8 2.00 Å	6.1
3	O1-C2-O3-H20 0°; O1-C2-C4-N5 -177°; N8-C9-N10-O11 12°; C9-N10-O11-H22 -10°; C15-C16-N17-O18 -114°; hydrogen bond N10-H···O1 1.97 Å; hydrogen bond O11-H···N8 1.98 Å	11.9
4	O1-C2-O3-H20 -1°; O1-C2-C4-N5 177°; N8-C9-N10-O11 -9°; C9-N10-O11-H22 7°; C15-C16-N17-O18 76°; hydrogen bond N10-H···O1 1.97 Å; hydrogen bond O11-H···N8 1.98 Å	15.5
5	O1-C2-O3-H20 -176°; O1-C2-C4-N5 171°; N8-C9-N10-O11 140°; C9-N10-O11-H22 80°; C15-C16-N17-O18 63°; hydrogen bond O3-H···N5 1.96 Å; hydrogen bond O11-H···O1 1.74 Å	17.0

C=C[C@H](OC/C=C/[C@@H]1CO1)c1ccncc1

conformer	shape	relative energy (kJ/mol)
1	C1-C2-C3-O4 -121°; C2-C3-O4-C5 71°; C3-O4-C5-C6 176°; O4-C5-C6-C7 127°; C6-C7-C8-C9 -150°	0.0
2	C1-C2-C3-O4 0°; C2-C3-O4-C5 167°; C3-O4-C5-C6 87°; O4-C5-C6-C7 -122°; C6-C7-C8-C9 -144°	0.1
3	C1-C2-C3-O4 -2°; C2-C3-O4-C5 162°; C3-O4-C5-C6 -82°; O4-C5-C6-C7 -7°; C6-C7-C8-C9 70°	0.5
4	C1-C2-C3-O4 -126°; C2-C3-O4-C5 173°; C3-O4-C5-C6 -65°; O4-C5-C6-C7 123°; C6-C7-C8-C9 72°	1.3
5	C1-C2-C3-O4 -127°; C2-C3-O4-C5 163°; C3-O4-C5-C6 -81°; O4-C5-C6-C7 -7°; C6-C7-C8-C9 69°	1.7

C=C[C@H](OC/C=C\[C@H]1CO1)c1ccncc1

conformer	shape	relative energy (kJ/mol)
1	C1-C2-C3-O4 -2°; C2-C3-O4-C5 159°; C3-O4-C5-C6 -82°; O4-C5-C6-C7 124°; C6-C7-C8-C9 -101°	0.0
2	C1-C2-C3-O4 -121°; C2-C3-O4-C5 71°; C3-O4-C5-C6 179°; O4-C5-C6-C7 -155°; C6-C7-C8-C9 -87°	0.5
3	C1-C2-C3-O4 -124°; C2-C3-O4-C5 167°; C3-O4-C5-C6 174°; O4-C5-C6-C7 -2°; C6-C7-C8-C9 149°	0.6
4	C1-C2-C3-O4 -129°; C2-C3-O4-C5 70°; C3-O4-C5-C6 69°; O4-C5-C6-C7 -150°; C6-C7-C8-C9 73°	3.1